Calculated bond dissociation enthalpies (isolated molecules, 298.15 K, some bonds left out, from a machine-learned potential, ±2 kJ/mol)

C[Si](C)(C)CC(N=O)c1ccco1

| bond | radicals formed | bond dissociation enthalpy (kJ/mol) |
| --- | --- | --- |
| C-H | C[Si](C)(C)CC(N=O)c1[c]cco1 + [H] (hydrogen atom) | 503 |
| C-H | C[Si](C)(C)CC(N=O)c1c[c]co1 + [H] (hydrogen atom) | 502 |
| C-H | C[Si](C)(C)CC(N=O)c1cc[c]o1 + [H] (hydrogen atom) | 502 |
| C-H | [CH2][Si](C)(C)CC(N=O)c1ccco1 + [H] (hydrogen atom) | 424 |
| C-Si | [CH3] (methyl radical) + C[Si](C)CC(N=O)c1ccco1 | 388 |
| C-C | C[Si](C)(C)C[CH]N=O + [c]1ccco1 | 333 |
| C-H | C[Si](C)(C)C[C](N=O)c1ccco1 + [H] (hydrogen atom) | 268 |
| C-C | [CH2][Si](C)(C)C + O=N[CH]c1ccco1 | 242 |
| C-N | C[Si](C)(C)C[CH]c1ccco1 + [N]=O | 97 |

CCNS(=O)(=O)c1cccc(CN)c1

| bond | radicals formed | bond dissociation enthalpy (kJ/mol) |
| --- | --- | --- |
| C-H | CCNS(=O)(=O)c1[c]ccc(CN)c1 + [H] (hydrogen atom) | 478 |
| C-H | CCNS(=O)(=O)c1[c]c(CN)ccc1 + [H] (hydrogen atom) | 477 |
| C-H | CCNS(=O)(=O)c1cc[c]c(CN)c1 + [H] (hydrogen atom) | 472 |
| C-H | CCNS(=O)(=O)c1c[c]cc(CN)c1 + [H] (hydrogen atom) | 472 |
| N-H | CC[N]S(=O)(=O)c1cccc(CN)c1 + [H] (hydrogen atom) | 429 |
| C-H | [CH2]CNS(=O)(=O)c1cccc(CN)c1 + [H] (hydrogen atom) | 428 |
| N-H | CCNS(=O)(=O)c1cccc(C[NH])c1 + [H] (hydrogen atom) | 419 |
| C-C | CCNS(=O)(=O)c1c[c]ccc1 + [CH2]N | 402 |
| C-H | C[CH]NS(=O)(=O)c1cccc(CN)c1 + [H] (hydrogen atom) | 395 |
| C-N | [CH2]C (ethyl radical) + [NH]S(=O)(=O)c1cccc(CN)c1 | 376 |
| C-C | [CH3] (methyl radical) + [CH2]NS(=O)(=O)c1cccc(CN)c1 | 359 |
| C-S | CCN[S](=O)=O + NCc1c[c]ccc1 | 356 |
| C-H | CCNS(=O)(=O)c1cccc([CH]N)c1 + [H] (hydrogen atom) | 333 |
| N-S | CC[NH] + NCc1cccc([S](=O)=O)c1 | 310 |
| C-N | [CH2]c1cccc(S(=O)(=O)NCC)c1 + [NH2] (amino radical) | 308 |

C=Cc1cc(C(N)=O)[nH]n1

| bond | radicals formed | bond dissociation enthalpy (kJ/mol) |
| --- | --- | --- |
| C-C | [CH]=C (vinyl radical) + NC(=O)c1c[c]n[nH]1 | 513 |
| C-H | C=Cc1[c]c(C(N)=O)[nH]n1 + [H] (hydrogen atom) | 501 |
| N-H | C=Cc1cc(C([NH])=O)[nH]n1 + [H] (hydrogen atom) | 470 |
| C-H | [CH]=Cc1cc(C(N)=O)[nH]n1 + [H] (hydrogen atom) | 466 |
| C-C | C=Cc1c[c][nH]n1 + N[C]=O | 458 |
| C-H | C=[C]c1cc(C(N)=O)[nH]n1 + [H] (hydrogen atom) | 451 |
| C-N | C=Cc1cc([C]=O)[nH]n1 + [NH2] (amino radical) | 423 |
| N-H | C=CC1=N[N]C(C(N)=O)=C1 + [H] (hydrogen atom) | 418 |